Distorted molecules, computed positions (Å), displacements from the relaxed shape (Å), forces (eV/Å, ±0.009) and work on the way back, half of force times distance (eV). Atoms in the order of the SMILES, hydrogens last

# COCCO[P@](=O)(O)OC

{"atoms": ["C", "O", "C", "C", "O", "P", "O", "O", "O", "C", "H", "H", "H", "H", "H", "H", "H", "H", "H", "H", "H"],
 "positions": [[-1.521, -1.131, 2.35], [-0.762, -0.225, 1.594], [0.669, -0.524, 1.651], [1.417, 0.524, 0.822], [1.149, 0.416, -0.547], [0.051, 1.342, -1.198], [0.091, 2.729, -0.639], [-1.353, 0.562, -0.971], [0.299, 1.221, -2.713], [0.251, -0.058, -3.379], [-1.372, -2.17, 1.994], [-2.549, -0.847, 2.215], [-1.263, -1.017, 3.381], [0.98, -0.493, 2.667], [0.833, -1.515, 1.279], [2.485, 0.361, 0.975], [1.166, 1.503, 1.193], [-1.371, 0.257, -0.073], [0.409, 0.134, -4.41], [-0.696, -0.518, -3.22], [1.033, -0.705, -2.947]],
 "displacements": [[-0.014, -0.01, 0.0], [-0.024, -0.002, 0.023], [0.021, -0.014, 0.002], [0.002, 0.012, -0.029], [0.024, 0.021, -0.004], [0.023, -0.022, -0.018], [0.014, 0.006, 0.035], [-0.025, -0.017, 0.022], [0.0, -0.018, 0.0], [-0.01, -0.027, -0.009], [-0.015, -0.018, -0.024], [0.001, 0.001, -0.009], [-0.026, 0.025, -0.024], [0.004, -0.027, -0.026], [-0.007, 0.001, 0.017], [0.004, 0.034, 0.006], [-0.021, -0.02, 0.004], [0.008, 0.002, 0.001], [-0.038, -0.029, 0.01], [0.021, -0.028, 0.022], [-0.001, -0.022, 0.023]],
 "forces": [[0.056, -0.421, -0.697], [1.385, 0.073, -0.457], [-1.375, 1.041, -1.112], [0.154, -0.776, 1.383], [0.102, -0.618, -0.621], [-1.6, 2.492, 1.948], [-0.075, -2.292, -1.171], [1.34, 0.868, -1.541], [0.017, -0.196, -0.687], [0.828, -0.078, 1.216], [-0.048, 0.412, 0.314], [-0.415, -0.017, -0.03], [0.152, -0.261, 0.839], [0.382, 0.201, 0.999], [0.095, -0.662, -0.393], [-0.034, 0.008, -0.127], [-0.114, 0.467, -0.004], [-0.092, -0.401, 1.231], [0.238, 0.119, -0.761], [-0.743, -0.235, 0.083], [-0.252, 0.272, -0.412]],
 "work": [[-0.002], [0.022], [0.023], [0.025], [0.004], [0.063], [0.028], [0.041], [-0.002], [0.009], [0.007], [0.0], [0.015], [0.015], [0.004], [0.0], [0.003], [0.0], [0.01], [0.004], [0.008]]}

Sum of the work: 0.277 eV. Energy above the relaxed shape: 0.278 eV

# CN(CCl)C(=O)C[S@](C)=O

{"atoms": ["C", "N", "C", "Cl", "C", "O", "C", "S", "C", "O", "H", "H", "H", "H", "H", "H", "H", "H", "H", "H"],
 "positions": [[1.734, -0.364, 1.709], [0.445, -0.321, 1.024], [-0.685, -0.144, 1.781], [-1.255, -1.683, 2.53], [0.472, -0.681, -0.285], [1.468, -0.885, -0.907], [-0.868, -0.812, -0.951], [-1.581, 0.666, -1.607], [-0.136, 1.294, -2.447], [-1.795, 1.636, -0.477], [2.559, -0.488, 1.028], [1.742, -1.22, 2.48], [1.916, 0.615, 2.305], [-1.504, 0.303, 1.19], [-0.492, 0.531, 2.68], [-1.68, -1.241, -0.29], [-0.707, -1.508, -1.811], [0.176, 0.544, -3.211], [0.619, 1.459, -1.757], [-0.429, 2.219, -2.984]],
 "displacements": [[-0.012, -0.021, -0.042], [-0.04, -0.022, -0.003], [0.005, -0.015, -0.021], [0.016, 0.009, 0.003], [0.009, 0.005, 0.0], [-0.012, -0.003, 0.019], [0.016, 0.029, 0.005], [0.009, -0.04, 0.002], [0.0, -0.003, 0.024], [0.014, 0.014, -0.015], [0.01, -0.006, -0.007], [0.002, -0.05, 0.019], [0.025, 0.023, 0.016], [0.0, 0.02, -0.031], [-0.014, 0.013, 0.035], [-0.027, 0.022, 0.022], [0.031, -0.018, 0.006], [0.007, -0.019, 0.003], [-0.047, -0.013, 0.0], [0.004, -0.008, -0.035]],
 "forces": [[0.149, 0.492, 2.787], [2.692, 0.065, -0.281], [-1.524, 1.677, 1.693], [-0.236, -0.33, 0.068], [-2.09, 0.26, 0.717], [1.803, -0.294, -0.992], [-0.874, -1.874, -0.01], [-0.326, 1.625, 0.153], [-1.306, -0.518, -2.609], [-0.043, -0.691, -0.431], [-0.135, -0.109, -0.294], [-0.036, 1.193, -1.174], [-0.474, -1.541, -1.011], [0.393, -0.375, 0.452], [-0.102, -0.853, -1.392], [0.971, 0.35, -0.684], [-0.278, 0.583, 0.618], [-0.104, 0.496, 0.587], [1.417, 0.392, 1.252], [0.105, -0.548, 0.552]],
 "work": [[0.065], [0.054], [0.034], [0.003], [0.009], [0.02], [0.034], [0.034], [0.031], [0.002], [-0.001], [0.041], [0.032], [0.011], [0.029], [0.017], [0.008], [0.004], [0.036], [0.007]]}

Sum of the work: 0.469 eV. Energy above the relaxed shape: 0.476 eV

# C#CC/C=C/C=C\C=C\C(C)C

{"atoms": ["C", "C", "C", "C", "C", "C", "C", "C", "C", "C", "C", "C", "H", "H", "H", "H", "H", "H", "H", "H", "H", "H", "H", "H", "H", "H", "H", "H"],
 "positions": [[0.116, -4.553, 0.222], [0.094, -4.297, 1.365], [-0.029, -3.777, 2.766], [-0.246, -2.411, 3.111], [-0.203, -1.433, 2.12], [-0.119, -0.001, 2.358], [-0.236, 0.968, 1.486], [-0.036, 0.888, 0.109], [0.09, 2.027, -0.712], [0.221, 1.953, -2.265], [-1.082, 2.501, -3.022], [1.424, 2.611, -2.672], [0.105, -4.829, -0.95], [0.656, -4.164, 3.276], [-1.053, -4.373, 3.19], [-0.266, -2.077, 4.159], [-0.103, -1.788, 0.962], [-0.213, 0.331, 3.43], [-0.182, 1.988, 1.918], [0.016, -0.026, -0.426], [0.004, 2.938, -0.322], [0.126, 0.974, -2.558], [-1.099, 2.486, -4.009], [-1.18, 3.547, -2.534], [-2.001, 2.115, -2.469], [2.34, 2.01, -2.283], [1.342, 3.694, -2.384], [1.437, 2.543, -3.85]],
 "displacements": [[0.06, -0.059, -0.009], [0.118, -0.108, -0.029], [0.093, 0.032, -0.034], [-0.078, -0.086, 0.069], [-0.078, -0.052, 0.026], [0.053, -0.037, -0.041], [-0.107, -0.073, -0.014], [-0.009, -0.016, 0.049], [0.073, 0.07, 0.057], [0.099, 0.075, -0.005], [0.014, -0.027, -0.107], [0.016, 0.062, 0.069], [-0.023, -0.053, -0.159], [-0.07, 0.072, -0.065], [-0.04, -0.101, -0.04], [-0.024, -0.047, 0.075], [-0.053, -0.097, -0.098], [0.036, 0.034, -0.019], [-0.009, -0.07, 0.043], [0.001, 0.067, -0.063], [0.029, -0.021, 0.024], [-0.025, 0.152, -0.015], [-0.079, 0.005, -0.007], [-0.016, -0.032, 0.095], [0.016, 0.08, 0.143], [0.053, -0.06, 0.029], [-0.077, 0.094, 0.065], [-0.048, 0.041, -0.022]],
 "forces": [[0.046, -1.871, -7.518], [-0.36, 2.464, 4.561], [-8.417, -2.0, -3.44], [0.61, 4.449, -2.369], [0.764, -1.695, -1.311], [-1.514, -1.874, 3.359], [1.169, 2.745, 0.331], [0.048, 3.129, -3.724], [-0.642, -5.879, -1.57], [-3.812, 0.507, 1.876], [-0.442, 2.214, 8.898], [2.686, 0.334, -2.837], [0.097, 0.802, 3.783], [5.841, -3.199, 4.441], [2.463, 1.133, -0.929], [-0.046, -0.485, -0.484], [-0.324, 0.752, 3.062], [0.284, -0.633, -0.994], [-0.321, -0.583, -0.459], [0.026, -0.974, -0.083], [-0.21, 3.746, 1.707], [0.796, -2.787, -0.334], [0.031, -0.142, -4.31], [0.254, -0.796, -1.671], [1.052, -0.424, -1.338], [-1.291, 1.625, -0.543], [0.775, -0.984, -0.2], [0.438, 0.425, 2.096]],
 "work": [[-0.09], [0.22], [0.365], [0.297], [0.003], [0.074], [0.165], [0.116], [0.274], [0.174], [0.509], [0.066], [0.323], [0.464], [0.088], [0.006], [0.178], [-0.004], [-0.012], [0.03], [0.022], [0.219], [-0.014], [0.069], [0.104], [0.091], [0.083], [0.025]]}

Sum of the work: 3.846 eV. Energy above the relaxed shape: 3.864 eV